**Enthalpies of isomers (calculated, isolated molecules, 298.15 K)**

C15H19NO2 (±0.3 kcal/mol)

isomer,relative enthalpy (kcal/mol)
Cc1ccc([C@H]2C(=O)NC(=O)[C@H]2C(C)(C)C)cc1,4.4
Cc1ccc([C@H]2C(=O)NC(=O)[C@@H]2C(C)(C)C)cc1,0.0

C14H22F2O2S (±0.3 kcal/mol)

isomer,relative enthalpy (kcal/mol)
CC(=O)[C@H]1CCC[C@@H](OC2(C(F)F)CCCCC2)S1,2.6
CC(=O)[C@H]1CCC[C@H](OC2(C(F)F)CCCCC2)S1,0.0

C9H18ClNS2 (±0.2 kcal/mol)

isomer,relative enthalpy (kcal/mol)
CC[C@H](C)[C@H](Cl)[C@@H]1SCSC[C@H]1N,1.1
CC[C@H](C)[C@H](Cl)[C@H]1SCSC[C@H]1N,3.1
CC[C@H](C)[C@H](Cl)[C@H]1SCSC[C@@H]1N,2.9
CC[C@H](C)[C@H](Cl)[C@@H]1SCSC[C@@H]1N,0.0

C6H13N2OP (±0.5 kcal/mol)

isomer,relative enthalpy (kcal/mol)
CP(C)[C@H]1NC(=O)[C@@H]1CN,18.2
CP(C)NC(=O)NC1CC1,5.9
C=CCNC(=O)NP(C)C,0.0
CP(C)C[C@](N)(O)CC#N,8.5
C/N=C(\CP(C)C)C(N)=O,5.3

C7H12FNO2 (±0.2 kcal/mol)

isomer,relative enthalpy (kcal/mol)
C[C@]1(C/C(F)=N/O)CCOC1,0.0
C[C@]1(C/C(F)=N\O)CCOC1,0.4

C14H18N7O2P (±0.3 kcal/mol)

isomer,relative enthalpy (kcal/mol)
C[P@](C/C=N/O)c1ncn(C(=O)N[C@H]2CCCc3ncncc32)n1,4.3
C[P@](C/C=N\O)c1ncn(C(=O)N[C@H]2CCCc3ncncc32)n1,3.7
C[P@](C/C=N\O)c1ncn(C(=O)N[C@@H]2CCCc3ncncc32)n1,5.3
C[P@](C/C=N/O)c1ncn(C(=O)N[C@@H]2CCCc3ncncc32)n1,0.0